**Isomers, calculated (gas phase, 298.15 K)**

C12H11F3O (±0.3 kcal/mol):

| isomer | relative enthalpy (kcal/mol) |
| --- | --- |
| C=C(/C=C\c1ccc(C)cc1)OC(F)(F)F | 5.2 |
| C=C(/C=C/c1ccc(C)cc1)OC(F)(F)F | 0.0 |

C10H17NO3 (±0.2 kcal/mol):

| isomer | relative enthalpy (kcal/mol) |
| --- | --- |
| CC(=O)N[C@]12CCCC[C@@H]1[C@@H](O)CO2 | 5.0 |
| CC(=O)N[C@]12CCCC[C@@H]1[C@H](O)CO2 | 2.0 |
| CC(=O)N[C@]12CCCC[C@H]1[C@@H](O)CO2 | 0.0 |

C11H12ClF3O2 (±0.7 kcal/mol):

| isomer | relative enthalpy (kcal/mol) |
| --- | --- |
| CC(=O)C[C@]1(C#CCl)[C@H](F)C[C@H](O)[C@H]1C(F)F | 57.3 |
| COC(Cc1ccc(Cl)cc1)(OC)C(F)(F)F | 21.8 |
| FC(F)(F)c1ccc(COCOCCCl)cc1 | 19.8 |
| COC(CCl)(OC)c1ccc(C(F)(F)F)cc1 | 18.0 |
| COC(CC(F)(F)F)(OC)c1ccc(Cl)cc1 | 17.2 |
| COc1ccc(CC[C@H](Cl)OC(F)(F)F)cc1 | 11.0 |
| CO[C@](O)(CCl)Cc1ccc(C(F)(F)F)cc1 | 4.8 |
| O[C@H](CCl)[C@H](O)Cc1ccc(C(F)(F)F)cc1 | 0.0 |

C15H22BNO2 (±0.3 kcal/mol):

| isomer | relative enthalpy (kcal/mol) |
| --- | --- |
| CCc1ccc(/C=N\C2CCCCC2)c(B(O)O)c1 | 13.7 |
| CCc1ccc(/C=N/C2CCCCC2)c(B(O)O)c1 | 0.0 |

C6H8N2O2 (±0.5 kcal/mol):

| isomer | relative enthalpy (kcal/mol) |
| --- | --- |
| N#CCOC(=N)C[C@H]1CO1 | 32.8 |
| C#CCNC(=O)NCC=O | 23.4 |
| C#CCC(=N)OCC(N)=O | 21.1 |
| N#CCCOC(=N)CC=O | 7.1 |
| CC(=O)COC(=N)CC#N | 1.3 |
| N#CCCN(C=O)CC=O | 0.0 |

C15H19F2NO5S (±0.3 kcal/mol):

| isomer | relative enthalpy (kcal/mol) |
| --- | --- |
| CO[C@]1(CCF)C[C@@](F)(C(=O)O)c2nsc(O[C@H]3CO[C@H](C)C3)c21 | 1.2 |
| CO[C@]1(CCF)C[C@](F)(C(=O)O)c2nsc(O[C@@H]3CO[C@H](C)C3)c21 | 0.9 |
| CO[C@]1(CCF)C[C@](F)(C(=O)O)c2nsc(O[C@@H]3CO[C@@H](C)C3)c21 | 0.6 |
| CO[C@]1(CCF)C[C@](F)(C(=O)O)c2nsc(O[C@H]3CO[C@H](C)C3)c21 | 0.0 |

C19H23NOS (±0.9 kcal/mol):

| isomer | relative enthalpy (kcal/mol) |
| --- | --- |
| CSc1cccc(COc2cc(CC3CCCC3)ccn2)c1 | 26.7 |
| CNc1cccc2cccc(CC(=O)[C@H]3CCCSCC3)c12 | 24.9 |
| O[C@H](c1ccc2ccccc2c1)N1CC[C@@H]2CCS[C@H]2CC1 | 22.1 |
| O[C@H](c1ccc2ccncc2c1)[C@H]1CC[C@H]2CCC[C@@H]2CS1 | 18.1 |
| O=C(NC[C@H]1CC[C@H]2CCC[C@H]2C1)c1cccc2ccsc12 | 0.0 |

C10H20N2 (±0.2 kcal/mol):

| isomer | relative enthalpy (kcal/mol) |
| --- | --- |
| CN[C@]12CCC[C@@H]1CCCN2C | 1.0 |
| CN[C@]12CCC[C@H]1CCCN2C | 0.0 |